## Calculated isomers of C11H22OSi (isolated molecules, 298.15 K, from a machine-learned potential, ±0.2 kcal/mol)

| isomer | relative enthalpy (kcal/mol) |
| --- | --- |
| C[Si](C)(C)[C@@H]1OC[C@@H]2CCCC[C@H]21 | 0.2 |
| C[Si](C)(C)[C@@H]1OC[C@H]2CCCC[C@@H]21 | 2.1 |
| C[Si](C)(C)[C@@H]1OC[C@H]2CCCC[C@H]21 | 0.0 |
| C[Si](C)(C)[C@@H]1OC[C@@H]2CCCC[C@@H]21 | 1.1 |